## Calculated conformers (gas phase, atoms numbered as in the SMILES, hydrogens last, ±0.1 kcal/mol)

### CS(=O)(=O)[C@H](F)CC(N)=O

conformer: shape | energy above the lowest (kcal/mol)
1: C1-S2-C5-F6 -55°; S2-C5-C7-C8 -169°; C5-C7-C8-N9 -150°; C7-C8-N9-H17 -179° | 0.00
2: C1-S2-C5-F6 -37°; S2-C5-C7-C8 -67°; C5-C7-C8-N9 104°; C7-C8-N9-H17 -169° | 0.71
3: C1-S2-C5-F6 -57°; S2-C5-C7-C8 -102°; C5-C7-C8-N9 63°; C7-C8-N9-H17 -3°; hydrogen bond N9-H···O4 2.00 Å | 0.96
4: C1-S2-C5-F6 -50°; S2-C5-C7-C8 99°; C5-C7-C8-N9 -71°; C7-C8-N9-H17 174°; hydrogen bond N9-H···O3 1.99 Å | 1.50
5: C1-S2-C5-F6 -130°; S2-C5-C7-C8 -67°; C5-C7-C8-N9 153°; C7-C8-N9-H17 -20° | 1.92

### C1CC(C[P@H]C2CC2)C1

1: C2-C3-C4-P5 169°; C3-C4-P5-C6 50°; C4-P5-C6-C7 160° | 0.00
2: C2-C3-C4-P5 -63°; C3-C4-P5-C6 -74°; C4-P5-C6-C7 166° | 0.21
3: C2-C3-C4-P5 -176°; C3-C4-P5-C6 171°; C4-P5-C6-C7 93° | 0.37
4: C2-C3-C4-P5 74°; C3-C4-P5-C6 -80°; C4-P5-C6-C7 106° | 0.39
5: C2-C3-C4-P5 77°; C3-C4-P5-C6 56°; C4-P5-C6-C7 157° | 1.18

### C#Cc1ccc(-c2ccc(OC)cc2)[nH]1

1: C5-C6-C7-C8 -27°; C9-C10-O11-C12 180° | 0.00
2: C5-C6-C7-C8 28°; C9-C10-O11-C12 0° | 0.01